Conformers (calculated, isolated molecules, atoms numbered as in the SMILES, hydrogens last, machine-learned potential, ±0.1 kcal/mol):

**N/N=C\C(F)F**

| conformer | shape | ΔE (kcal/mol) |
| --- | --- | --- |
| 1 | H7-N1-N2-C3 -166°; N2-C3-C4-F5 65° | 0.00 |
| 2 | H7-N1-N2-C3 -160°; N2-C3-C4-F5 -64° | 1.71 |

**C#C[C@@]1(P(C)C)O[C@@](O)(CN)C[C@@H]1C(=O)O**

| conformer | shape | ΔE (kcal/mol) |
| --- | --- | --- |
| 1 | C2-C3-P4-C5 -47°; O7-C8-O9-H24 -66°; O7-C8-C10-N11 -61°; C8-C10-N11-H27 -56°; C12-C13-C14-O15 -27°; hydrogen bond O9-H···O15 1.96 Å | 0.00 |
| 2 | C2-C3-P4-C5 -53°; O7-C8-O9-H24 76°; O7-C8-C10-N11 -66°; C8-C10-N11-H27 77°; C12-C13-C14-O15 142°; hydrogen bond O9-H···N11 2.11 Å; hydrogen bond O16-H···O9 1.75 Å | 0.45 |
| 3 | C2-C3-P4-C5 62°; O7-C8-O9-H24 -68°; O7-C8-C10-N11 -62°; C8-C10-N11-H27 59°; C12-C13-C14-O15 -28°; hydrogen bond O9-H···O15 1.96 Å | 1.69 |
| 4 | C2-C3-P4-C5 166°; O7-C8-O9-H24 82°; O7-C8-C10-N11 -64°; C8-C10-N11-H27 73°; C12-C13-C14-O15 -20°; hydrogen bond O9-H···N11 2.13 Å | 2.21 |
| 5 | C2-C3-P4-C5 -50°; O7-C8-O9-H24 -60°; O7-C8-C10-N11 -60°; C8-C10-N11-H27 -56°; C12-C13-C14-O15 145° | 2.34 |

**C#C[C@@]1(P(C)C)O[C@@](O)(CN)C[C@H]1C(=O)O**

| conformer | shape | ΔE (kcal/mol) |
| --- | --- | --- |
| 1 | C2-C3-P4-C5 69°; O7-C8-O9-H24 84°; O7-C8-C10-N11 -66°; C8-C10-N11-H27 -167°; C12-C13-C14-O15 20°; hydrogen bond O9-H···N11 2.10 Å | 0.00 |
| 2 | C2-C3-P4-C5 58°; O7-C8-O9-H24 53°; O7-C8-C10-N11 57°; C8-C10-N11-H27 -48°; C12-C13-C14-O15 14° | 1.09 |
| 3 | C2-C3-P4-C5 57°; O7-C8-O9-H24 49°; O7-C8-C10-N11 60°; C8-C10-N11-H27 -64°; C12-C13-C14-O15 11° | 1.22 |
| 4 | C2-C3-P4-C5 -49°; O7-C8-O9-H24 -70°; O7-C8-C10-N11 -180°; C8-C10-N11-H27 -175°; C12-C13-C14-O15 31° | 1.48 |

**C#C[C@@]1(P(C)C)O[C@](O)(CN)C[C@H]1C(=O)O**

| conformer | shape | ΔE (kcal/mol) |
| --- | --- | --- |
| 1 | C2-C3-P4-C5 56°; O7-C8-O9-H24 67°; O7-C8-C10-N11 61°; C8-C10-N11-H27 -59°; C12-C13-C14-O15 36°; hydrogen bond O9-H···O15 1.92 Å | 0.00 |
| 2 | C2-C3-P4-C5 54°; O7-C8-O9-H24 -77°; O7-C8-C10-N11 69°; C8-C10-N11-H27 165°; C12-C13-C14-O15 9°; hydrogen bond O9-H···N11 2.15 Å | 1.77 |
| 3 | C2-C3-P4-C5 -50°; O7-C8-O9-H24 81°; O7-C8-C10-N11 -58°; C8-C10-N11-H27 65°; C12-C13-C14-O15 -147° | 2.32 |
| 4 | C2-C3-P4-C5 -42°; O7-C8-O9-H24 -60°; O7-C8-C10-N11 -62°; C8-C10-N11-H27 -173°; C12-C13-C14-O15 15° | 2.69 |
| 5 | C2-C3-P4-C5 63°; O7-C8-O9-H24 69°; O7-C8-C10-N11 -59°; C8-C10-N11-H27 152°; C12-C13-C14-O15 35°; hydrogen bond O9-H···O15 1.89 Å | 2.86 |

**c1cc(N[C@@H]2C[C@H]3CCCN[C@@H]3O2)c2scnc2c1**

| conformer | shape | ΔE (kcal/mol) |
| --- | --- | --- |
| 1 | C2-C3-N4-C5 19°; C3-N4-C5-C6 -90°; C6 on C7 equatorial; O13 on C12 equatorial | 0.00 |
| 2 | C2-C3-N4-C5 74°; C3-N4-C5-C6 55°; C6 on C7 equatorial; O13 on C12 equatorial | 0.89 |
| 3 | C2-C3-N4-C5 73°; C3-N4-C5-C6 53°; C6 on C7 equatorial; O13 on C12 equatorial | 0.90 |
| 4 | C2-C3-N4-C5 61°; C3-N4-C5-C6 -176°; C6 on C7 equatorial; O13 on C12 equatorial | 1.13 |
| 5 | C2-C3-N4-C5 52°; C3-N4-C5-C6 41°; C6 on C7 equatorial; O13 on C12 equatorial | 2.16 |

**C=C[C@@H](S/C=C/C(C)(C)C)C(=C)C**

| conformer | shape | ΔE (kcal/mol) |
| --- | --- | --- |
| 1 | C1-C2-C3-S4 114°; C2-C3-S4-C5 172°; C3-S4-C5-C6 -138°; C5-C6-C7-C8 118°; C2-C3-C11-C12 125° | 0.00 |
| 2 | C1-C2-C3-S4 113°; C2-C3-S4-C5 170°; C3-S4-C5-C6 -138°; C5-C6-C7-C8 -3°; C2-C3-C11-C12 121° | 0.02 |
| 3 | C1-C2-C3-S4 117°; C2-C3-S4-C5 -180°; C3-S4-C5-C6 138°; C5-C6-C7-C8 122°; C2-C3-C11-C12 129° | 0.12 |
| 4 | C1-C2-C3-S4 120°; C2-C3-S4-C5 73°; C3-S4-C5-C6 -138°; C5-C6-C7-C8 119°; C2-C3-C11-C12 -2° | 0.15 |
| 5 | C1-C2-C3-S4 -7°; C2-C3-S4-C5 178°; C3-S4-C5-C6 -138°; C5-C6-C7-C8 118°; C2-C3-C11-C12 116° | 0.25 |